# Geometry, computed (gas phase, Å, at the energy minimum)

21
C6H10O4S
O -1.993 -0.071 -0.022
H 2.860 0.278 1.030
H -1.387 -1.968 1.297
H 1.543 1.027 1.995
H 0.841 3.370 -0.544
C 0.603 -1.249 1.299
H -0.172 1.974 -0.102
H -0.181 -3.151 0.746
C 1.875 0.734 0.996
H -1.903 -1.395 -2.888
H -0.665 -0.154 -2.748
C -1.507 -0.736 -0.899
C 0.707 2.560 0.164
S 1.222 -1.573 2.772
O -0.747 -1.829 -0.667
O 0.933 -0.253 0.504
C -0.488 -2.112 0.701
C -1.632 -0.480 -2.368
O 1.889 1.767 0.104
H 0.577 2.969 1.168
H -2.374 0.292 -2.538
SMILES: COCOC(=S)COC(C)=O

25
C10H11ClO2S
C 2.946 0.804 -0.410
H -2.714 -2.024 1.733
S 0.024 -3.057 1.405
C 0.442 0.650 -1.609
H 2.715 -1.289 -0.026
H 0.955 -2.642 -1.210
C -2.490 1.214 1.488
O -1.457 -1.155 0.339
Cl 3.194 3.448 -0.899
H -0.475 -1.817 -1.863
H -3.297 1.938 1.488
H -1.451 -0.927 2.383
H -1.881 1.344 2.386
C -0.439 -2.000 0.251
C 2.357 1.934 -0.962
H -0.534 0.594 -2.073
O -3.095 -0.073 1.483
C 1.012 -0.497 -1.064
C -2.184 -1.088 1.587
C 2.267 -0.406 -0.463
C 0.270 -1.812 -1.066
H 0.672 2.760 -1.992
C 1.109 1.869 -1.565
H -1.865 1.356 0.606
H 3.919 0.876 0.054
SMILES: COCOC(=S)Cc1ccc(Cl)cc1

27
C10H11NO4S
H 1.397 -1.570 0.376
C 1.699 1.016 1.169
H -2.628 0.134 2.694
C 0.519 -1.197 0.886
N -2.879 -2.371 1.856
H 0.297 2.138 -2.362
H 2.041 2.445 -2.651
H -0.604 -3.031 0.668
H -0.634 1.602 2.406
C 0.514 0.107 1.381
C 1.474 1.854 -0.067
O 1.370 0.701 -3.375
O 1.591 1.097 -1.149
H -0.664 0.305 -3.389
C -0.589 -2.018 1.039
S 1.094 3.440 -0.046
H 2.602 0.423 1.024
O -3.845 -1.903 2.441
H 0.407 -0.906 -4.132
H 0.312 -0.773 -2.361
C 0.290 -0.220 -3.300
C -1.741 -0.218 2.193
C -1.701 -1.510 1.691
O -2.822 -3.503 1.398
H 1.834 1.680 2.017
C -0.623 0.588 2.031
C 1.291 1.690 -2.435
SMILES: COCOC(=S)Cc1ccc([N+](=O)[O-])cc1

15
C4H8O2S
O -0.426 0.077 0.114
H 0.090 -0.138 2.103
C 1.423 -2.063 -0.159
H -2.570 0.924 -0.945
C 0.514 -0.348 1.125
C -1.730 1.612 -1.035
O 0.685 -1.700 0.998
H -2.078 2.638 -1.007
C -0.758 1.364 0.076
H 2.379 -1.536 -0.183
H 1.438 0.216 0.975
H -1.241 1.416 -1.989
S -0.187 2.512 1.087
H 1.600 -3.132 -0.092
H 0.863 -1.841 -1.067
SMILES: COCOC(C)=S